Calculated enthalpies of isomers (isolated molecules, 298.15 K)

**C12H8N6O2 (±4 kJ/mol)**

| isomer | enthalpy above the lowest of these (kJ/mol) |
| --- | --- |
| C=CN(C(=O)c1nccc2cncnc12)c1ncno1 | 151 |
| O=Cc1nc[nH]c1CC(=O)c1ncc2ncncc2n1 | 0 |
| N#Cc1cc(OC(=O)N2CNc3ccnnc32)ccn1 | 101 |
| C(=N\c1ccccc1Oc1nnno1)/c1ncccn1 | 269 |

**C8H6O2 (±1.9 kJ/mol)**

| isomer | enthalpy above the lowest of these (kJ/mol) |
| --- | --- |
| O=Cc1ccc(C=O)cc1 | 0 |
| C#CCc1cc(=O)cco1 | 203 |
| CC#Cc1cc(=O)cco1 | 189 |

**C16H26N2O (±1.2 kJ/mol)**

| isomer | enthalpy above the lowest of these (kJ/mol) |
| --- | --- |
| O=C(N[C@@H]1C[C@@H]2CCCC[C@@H]21)[C@@H]1CCC[C@@H]2N[C@H]2C1 | 53 |
| O=C(N[C@@H]1C[C@@H]2CCCC[C@@H]21)[C@@H]1CCC[C@H]2N[C@@H]2C1 | 52 |
| O=C(N[C@@H]1C[C@@H]2CCCC[C@@H]21)[C@@H]1CCC[C@@H]2N[C@@H]2C1 | 5 |
| O=C(N[C@@H]1C[C@@H]2CCCC[C@@H]21)[C@H]1CCC[C@H]2N[C@H]2C1 | 0 |

**C11H27N3O3SSi (±1.2 kJ/mol)**

| isomer | enthalpy above the lowest of these (kJ/mol) |
| --- | --- |
| CC(C)(C[Si](C)(C)C)[C@@H]1C[C@H](NO)N[C@H]1S(N)(=O)=O | 7 |
| CC(C)(C[Si](C)(C)C)[C@@H]1C[C@@H](NO)N[C@@H]1S(N)(=O)=O | 26 |
| CC(C)(C[Si](C)(C)C)[C@@H]1C[C@@H](NO)N[C@H]1S(N)(=O)=O | 0 |
| CC(C)(C[Si](C)(C)C)[C@@H]1C[C@H](NO)N[C@@H]1S(N)(=O)=O | 23 |